**Effects of one substituent, calculated (gas phase, 298.15 K, from a machine-learned potential, ±0.6 kcal/mol)**

**Bond dissociation enthalpy**

substituent	molecule	product	bond dissociation enthalpy (kcal/mol)
cyclopropyl	CP(C)(=O)c1ccc(C2CC2)o1	CP(C)(=O)c1c[c]c(C2CC2)o1 + [H]	120.1
hydroxy	CP(C)(=O)c1ccc(O)o1	CP(C)(=O)c1c[c]c(O)o1 + [H]	121.3
fluoro	CP(C)(=O)c1ccc(F)o1	CP(C)(=O)c1c[c]c(F)o1 + [H]	122.0
vinyl	C=Cc1ccc(P(C)(C)=O)o1	C=Cc1[c]cc(P(C)(C)=O)o1 + [H]	120.0
methoxycarbonyl	COC(=O)c1ccc(P(C)(C)=O)o1	COC(=O)c1[c]cc(P(C)(C)=O)o1 + [H]	120.7
H	CP(C)(=O)c1ccco1 (2-dimethylphosphorylfuran)	CP(C)(=O)c1c[c]co1 + [H]	120.0
ethyl	CCc1ccc(P(C)(C)=O)o1	CCc1[c]cc(P(C)(C)=O)o1 + [H]	119.8

substituent	molecule	product	bond dissociation enthalpy (kcal/mol)
dimethylamino	CN(C)CNC(=O)OCC(F)(F)F	CN(C)CNC([O])=O + [CH2]C(F)(F)F	88.3
acetamido	CC(=O)NCNC(=O)OCC(F)(F)F	CC(=O)NCNC([O])=O + [CH2]C(F)(F)F	89.0
methoxycarbonyl	COC(=O)CNC(=O)OCC(F)(F)F	COC(=O)CNC([O])=O + [CH2]C(F)(F)F	88.6
isopropyl	CC(C)CNC(=O)OCC(F)(F)F	CC(C)CNC([O])=O + [CH2]C(F)(F)F	88.2
acetyl	CC(=O)CNC(=O)OCC(F)(F)F	CC(=O)CNC([O])=O + [CH2]C(F)(F)F	88.4
bromo	O=C(NCBr)OCC(F)(F)F	[O]C(=O)NCBr + [CH2]C(F)(F)F	89.3
hydroxymethyl	O=C(NCCO)OCC(F)(F)F	[O]C(=O)NCCO + [CH2]C(F)(F)F	88.3
nitro	O=C(NC[N+](=O)[O-])OCC(F)(F)F	[O]C(=O)NC[N+](=O)[O-] + [CH2]C(F)(F)F	90.1
trifluoromethyl	O=C(NCC(F)(F)F)OCC(F)(F)F	[O]C(=O)NCC(F)(F)F + [CH2]C(F)(F)F	89.2
aminomethyl	NCCNC(=O)OCC(F)(F)F	NCCNC([O])=O + [CH2]C(F)(F)F	87.9
vinyl	C=CCNC(=O)OCC(F)(F)F	C=CCNC([O])=O + [CH2]C(F)(F)F	88.2
cyclopropyl	O=C(NCC1CC1)OCC(F)(F)F	[O]C(=O)NCC1CC1 + [CH2]C(F)(F)F	88.2
benzyl	O=C(NCCc1ccccc1)OCC(F)(F)F	[O]C(=O)NCCc1ccccc1 + [CH2]C(F)(F)F	88.9
mercapto	O=C(NCS)OCC(F)(F)F	[O]C(=O)NCS + [CH2]C(F)(F)F	89.1
carbamoyl	NC(=O)CNC(=O)OCC(F)(F)F	NC(=O)CNC([O])=O + [CH2]C(F)(F)F	88.4
ethyl	CCCNC(=O)OCC(F)(F)F	CCCNC([O])=O + [CH2]C(F)(F)F	88.2
methylsulfonyl	CS(=O)(=O)CNC(=O)OCC(F)(F)F	CS(=O)(=O)CNC([O])=O + [CH2]C(F)(F)F	89.8
hydroxy	O=C(NCO)OCC(F)(F)F	[O]C(=O)NCO + [CH2]C(F)(F)F	89.1
cyano	N#CCNC(=O)OCC(F)(F)F	N#CCNC([O])=O + [CH2]C(F)(F)F	89.6
carboxy	O=C(O)CNC(=O)OCC(F)(F)F	[O]C(=O)NCC(=O)O + [CH2]C(F)(F)F	88.7
chloro	O=C(NCCl)OCC(F)(F)F	[O]C(=O)NCCl + [CH2]C(F)(F)F	88.0
methyl	CCNC(=O)OCC(F)(F)F	CCNC([O])=O + [CH2]C(F)(F)F	88.3
methylthio	CSCNC(=O)OCC(F)(F)F	CSCNC([O])=O + [CH2]C(F)(F)F	88.8
acetoxy	CC(=O)OCNC(=O)OCC(F)(F)F	CC(=O)OCNC([O])=O + [CH2]C(F)(F)F	88.7
H	CNC(=O)OCC(F)(F)F	CNC([O])=O + [CH2]C(F)(F)F	88.2
phenyl	O=C(NCc1ccccc1)OCC(F)(F)F	[O]C(=O)NCc1ccccc1 + [CH2]C(F)(F)F	88.4
amino	NCNC(=O)OCC(F)(F)F	NCNC([O])=O + [CH2]C(F)(F)F	88.8
methoxy	COCNC(=O)OCC(F)(F)F	COCNC([O])=O + [CH2]C(F)(F)F	88.2
fluoro	O=C(NCF)OCC(F)(F)F	[O]C(=O)NCF + [CH2]C(F)(F)F	89.0
formyl	O=CCNC(=O)OCC(F)(F)F	[O]C(=O)NCC=O + [CH2]C(F)(F)F	88.6
tert-butyl	CC(C)(C)CNC(=O)OCC(F)(F)F	CC(C)(C)CNC([O])=O + [CH2]C(F)(F)F	88.2
ethynyl	C#CCNC(=O)OCC(F)(F)F	C#CCNC([O])=O + [CH2]C(F)(F)F	88.5

**Loss of carbon dioxide**

substituent	molecule	product	reaction enthalpy (kcal/mol)
phenoxy	O=C(O)CNOc1ccccc1	CNOc1ccccc1 + O=C=O	-6.6
hydroxy	O=C(O)CNO	CNO + O=C=O	-6.5
methoxycarbonyl	COC(=O)NCC(=O)O	CNC(=O)OC + O=C=O	-6.1
cyano	N#CNCC(=O)O	CNC#N + O=C=O	-7.1
fluoromethyl	O=C(O)CNCF	CNCF + O=C=O	-6.5
cyclopropyl	O=C(O)CNC1CC1	CNC1CC1 + O=C=O	-5.1
4-chlorophenyl	O=C(O)CNc1ccc(Cl)cc1	CNc1ccc(Cl)cc1 + O=C=O	-6.0
4-aminophenyl	Nc1ccc(NCC(=O)O)cc1	CNc1ccc(N)cc1 + O=C=O	-5.7
4-methylphenyl	Cc1ccc(NCC(=O)O)cc1	CNc1ccc(C)cc1 + O=C=O	-5.7
aminomethyl	NCNCC(=O)O	CNCN + O=C=O	-5.1
H	NCC(=O)O (glycine)	CN + O=C=O	-4.8
nitro	O=C(O)CN[N+](=O)[O-]	CN[N+](=O)[O-] + O=C=O	-7.5
fluoro	O=C(O)CNF	CNF + O=C=O	-7.1
benzyl	O=C(O)CNCc1ccccc1	CNCc1ccccc1 + O=C=O	-5.1
difluoromethyl	O=C(O)CNC(F)F	CNC(F)F + O=C=O	-6.5
bromo	O=C(O)CNBr	CNBr + O=C=O	-6.6
allyl	C=CCNCC(=O)O	C=CCNC + O=C=O	-6.0
vinyl	C=CNCC(=O)O	C=CNC + O=C=O	-5.7
methylsulfinyl	CS(=O)NCC(=O)O	CNS(C)=O + O=C=O	-7.1
carboxy	O=C(O)CNC(=O)O	CNC(=O)O + O=C=O	-6.2
formyl	O=CNCC(=O)O	CNC=O + O=C=O	-5.8
chloromethyl	O=C(O)CNCCl	CNCCl + O=C=O	-6.6
2-hydroxyethyl	O=C(O)CNCCO	CNCCO + O=C=O	-5.3
2-oxopropyl	CC(=O)CNCC(=O)O	CNCC(C)=O + O=C=O	-5.7
carbamoyl	NC(=O)NCC(=O)O	CNC(N)=O + O=C=O	-5.5
2-furyl	O=C(O)CNc1ccco1	CNc1ccco1 + O=C=O	-6.5
dimethylphosphino	CP(C)NCC(=O)O	CNP(C)C + O=C=O	-5.3
cyanomethyl	N#CCNCC(=O)O	CNCC#N + O=C=O	-6.8
trimethylsilyl	C[Si](C)(C)NCC(=O)O	CN[Si](C)(C)C + O=C=O	-4.7
methoxy	CONCC(=O)O	CNOC + O=C=O	-6.4
2-thienyl	O=C(O)CNc1cccs1	CNc1cccs1 + O=C=O	-6.2
4-nitrophenyl	O=C(O)CNc1ccc([N+](=O)[O-])cc1	CNc1ccc([N+](=O)[O-])cc1 + O=C=O	-6.2
propynyl	CC#CNCC(=O)O	CC#CNC + O=C=O	-6.3
chloro	O=C(O)CNCl	CNCl + O=C=O	-6.8
dihydroxyboryl	O=C(O)CNB(O)O	CNB(O)O + O=C=O	-4.9
methylsulfonyl	CS(=O)(=O)NCC(=O)O	CNS(C)(=O)=O + O=C=O	-6.4
ethyl	CCNCC(=O)O	CCNC + O=C=O	-5.4
methyl	CNCC(=O)O	CNC + O=C=O	-5.6
4-(trifluoromethyl)phenyl	O=C(O)CNc1ccc(C(F)(F)F)cc1	CNc1ccc(C(F)(F)F)cc1 + O=C=O	-6.1
isopropenyl	C=C(C)NCC(=O)O	C=C(C)NC + O=C=O	-5.6